# Calculated conformers (isolated molecules, atoms numbered as in the SMILES, hydrogens last, machine-learned potential, ±0.4 kJ/mol)

## CCc1ccc(CN)c(O[C@](C)(F)OC(=O)c2ncnc(C)n2)c1

conformer	shape	ΔE (kJ/mol)
1	C1-C2-C3-C4 -99°; C5-C6-C7-N8 -109°; C6-C7-N8-H34 55°; C6-C9-O10-C11 145°; C9-O10-C11-C12 -164°	0.0
2	C1-C2-C3-C4 99°; C5-C6-C7-N8 -111°; C6-C7-N8-H34 57°; C6-C9-O10-C11 106°; C9-O10-C11-C12 -176°	5.0
3	C1-C2-C3-C4 -97°; C5-C6-C7-N8 -102°; C6-C7-N8-H34 64°; C6-C9-O10-C11 143°; C9-O10-C11-C12 -165°	9.2
4	C1-C2-C3-C4 -1°; C5-C6-C7-N8 -108°; C6-C7-N8-H34 179°; C6-C9-O10-C11 145°; C9-O10-C11-C12 -163°	11.4
5	C1-C2-C3-C4 -4°; C5-C6-C7-N8 -81°; C6-C7-N8-H34 -59°; C6-C9-O10-C11 -106°; C9-O10-C11-C12 175°	11.6

## O=[N+]([O-])OCCCl

conformer	shape	ΔE (kJ/mol)
1	O1-N2-O4-C5 180°; N2-O4-C5-C6 -81°; O4-C5-C6-Cl7 -175°	0.0
2	O1-N2-O4-C5 -178°; N2-O4-C5-C6 78°; O4-C5-C6-Cl7 62°	1.4
3	O1-N2-O4-C5 -180°; N2-O4-C5-C6 -179°; O4-C5-C6-Cl7 -179°	1.6
4	O1-N2-O4-C5 0°; N2-O4-C5-C6 179°; O4-C5-C6-Cl7 -70°	2.5
5	O1-N2-O4-C5 -10°; N2-O4-C5-C6 -104°; O4-C5-C6-Cl7 67°	5.7

## CO[C@H]1C[C@](N)(B(O)O)CCN1C(C)(C)C

conformer	shape	ΔE (kJ/mol)
1	C1-O2-C3-C4 73°; C4-C5-N6-H23 39°; C4-C5-B7-O8 -99°; C5-B7-O8-H25 -5°; C5-B7-O9-H26 -179°; O2 on C3 axial; N6 on C5 axial; B7 on C5 equatorial; C13 on N12 equatorial; hydrogen bond N6-H···O2 2.20 Å	0.0
2	C1-O2-C3-C4 -65°; C4-C5-N6-H23 74°; C4-C5-B7-O8 -43°; C5-B7-O8-H25 -177°; C5-B7-O9-H26 -1°; hydrogen bond O9-H···N6 2.12 Å	18.0
3	C1-O2-C3-C4 68°; C4-C5-N6-H23 -67°; C4-C5-B7-O8 35°; C5-B7-O8-H25 174°; C5-B7-O9-H26 -174°	19.5
4	C1-O2-C3-C4 72°; C4-C5-N6-H23 72°; C4-C5-B7-O8 -30°; C5-B7-O8-H25 -175°; C5-B7-O9-H26 177°	33.0

## CC(=O)Oc1ncccc1[N+](=O)[O-]

conformer	shape	ΔE (kJ/mol)
1	C1-C2-O4-C5 -173°; C2-O4-C5-N6 -122°; C9-C10-N11-O12 -154°	0.0
2	C1-C2-O4-C5 -9°; C2-O4-C5-N6 -74°; C9-C10-N11-O12 -39°	19.9
3	C1-C2-O4-C5 -34°; C2-O4-C5-N6 -38°; C9-C10-N11-O12 36°	26.1

## CP(C)[C@H]1COC1=O

conformer	shape	ΔE (kJ/mol)
1	C1-P2-C4-C5 -62°	0.0
2	C1-P2-C4-C5 90°	5.6
3	C1-P2-C4-C5 56°	8.1

## C#CC/C=C(/C)O

conformer	shape	ΔE (kJ/mol)
1	C2-C3-C4-C5 -35°; C4-C5-O7-H15 12°	0.0
2	C2-C3-C4-C5 -125°; C4-C5-O7-H15 176°	8.6